Enthalpies of isomers of C6H11F2N (computed, gas phase, 298.15 K, from a machine-learned potential, ±0.19 kcal/mol)

{"isomer": "CN(/C=C\\CF)CCF", "relative_enthalpy_kcal_per_mol": 4.1}
{"isomer": "CN(/C=C/CF)CCF", "relative_enthalpy_kcal_per_mol": 0.0}